Geometry and vibrations of CC#C/C=C/C=C/C=C\c1ccc([N+](=O)[O-])cc1, C15H13NO2 (computed, isolated molecules, Å, at the energy minimum):

31
CC#C/C=C/C=C/C=C\c1ccc([N+](=O)[O-])cc1 C15H13NO2
C 0.417 1.382 -2.307
H -0.221 2.461 -3.995
H -0.273 -0.159 -0.225
C 1.906 2.622 -3.796
H 4.584 4.388 -4.014
H -1.731 1.232 -2.528
C -0.318 -2.221 3.856
C -2.778 -1.045 0.610
C -0.154 -0.948 3.332
C -1.116 0.149 -0.831
H -3.219 -0.105 -1.194
H -0.863 0.442 1.874
H 5.043 2.756 -4.496
C -2.435 -0.323 -0.477
C -1.263 -3.106 3.361
H -1.363 -4.084 3.805
O 0.363 -3.768 5.421
H 1.263 1.080 -1.700
N 0.523 -2.638 4.982
C 0.626 2.161 -3.390
H -2.804 -3.375 1.905
C 4.282 3.526 -4.606
H 4.248 3.826 -5.651
C 2.982 3.032 -4.168
C -0.954 -0.559 2.268
H -3.798 -1.407 0.670
C -1.907 -1.431 1.726
C -0.891 0.925 -1.913
O 1.334 -1.832 5.415
C -2.059 -2.699 2.303
H 0.577 -0.283 3.764

Frequencies (harmonic, cm-1): 9, 20, 30, 48, 57, 62, 93, 112, 149, 170, 193, 240, 261, 270, 285, 318, 342, 395, 411, 426, 448, 472, 524, 545, 546, 606, 637, 689, 723, 751, 782, 807, 825, 836, 854, 870, 888, 899, 950, 984, 989, 1001, 1025, 1034, 1052, 1057, 1094, 1122, 1134, 1175, 1199, 1203, 1212, 1231, 1265, 1317, 1325, 1334, 1335, 1343, 1384, 1419, 1430, 1454, 1490, 1491, 1532, 1579, 1614, 1644, 1647, 1660, 1668, 2289, 3048, 3120, 3126, 3142, 3148, 3153, 3166, 3168, 3172, 3190, 3203, 3235, 3235
Zero-point energy: 150.7 kcal/mol
Entropy at 298.15 K (vibrations below 60 cm^-1 counted as 60): 575.6 J/(mol K)
Rotational constants (GHz): 0.676, 0.124, 0.107